## Geometry (calculated, isolated molecules, Å, at the energy minimum)

28
C10H15O2P
C 1.819 0.966 -1.948
C -3.429 -2.227 2.604
H -0.895 2.019 -1.720
H 0.655 3.820 -4.079
H -1.203 0.488 -2.573
C -1.164 -2.241 3.153
H 0.964 -2.149 3.486
P 0.855 1.510 -3.372
H 0.984 3.741 -2.333
H -3.522 -3.309 2.659
O -1.434 -2.837 4.168
C 1.871 -0.842 1.295
O -2.092 -1.861 2.255
H 3.299 0.027 0.038
H 2.641 -1.132 1.999
H -3.702 -1.799 3.564
H -4.055 -1.829 1.814
H 0.305 0.096 -0.777
C 0.515 -1.203 1.641
H -0.288 -0.939 0.968
C 1.227 3.310 -3.304
C 2.244 -0.180 0.176
H 2.285 3.468 -3.511
C 0.205 -1.858 2.773
C 1.366 0.295 -0.873
H 2.890 1.141 -2.026
H -1.499 2.016 -3.391
C -0.843 1.510 -2.684

Structure: COC(=O)/C=C/C=C\C=C\P(C)C

31
C10H18N2O
C -1.172 0.213 0.805
H -1.041 1.529 -3.489
H -1.417 -0.652 1.435
H -1.538 -1.013 -0.921
H 2.034 0.677 2.074
H 0.295 -2.066 0.227
H 0.206 1.868 0.908
H -3.445 0.309 -0.852
C -0.026 0.965 1.481
H 1.027 -0.748 2.268
C 1.669 -0.436 0.259
C -2.414 1.102 0.722
H 0.120 1.532 -1.370
H 4.698 -1.761 -0.330
O 2.830 -2.299 1.223
C 2.847 -1.375 0.431
H 0.831 -1.582 -1.379
C 1.224 0.105 1.616
H -2.173 2.003 0.154
C -0.745 -0.350 -0.562
N -3.605 0.512 0.126
H -0.351 1.303 2.467
H -1.898 -0.044 -3.040
C -0.569 0.724 -1.596
C 0.521 -1.203 -0.403
C -1.202 0.740 -2.769
H 1.965 0.400 -0.382
H 3.910 -0.398 -1.050
H -3.834 -0.363 0.578
H -2.669 1.432 1.731
N 3.922 -1.126 -0.364

Structure: C=C[C@H]1C[C@H](C(N)=O)CC[C@H]1CN

31
C10H18N2O
H 1.883 -1.606 1.293
H 0.832 0.583 1.800
H -0.933 -0.690 1.665
C 1.537 -0.977 0.475
C -1.621 -1.088 -1.728
C 1.478 0.478 0.927
H -1.576 -2.114 -2.083
H -1.805 -1.877 0.715
H -0.757 1.514 -1.511
C -0.420 0.887 -0.683
N 1.684 3.704 -0.148
C 0.178 -1.483 -0.012
H -3.635 -0.890 -2.295
H -0.944 -2.653 2.903
H 0.412 -0.621 -1.934
H -0.378 -3.552 1.681
H 1.646 1.372 -1.018
H 0.320 -2.481 -0.443
H -1.148 1.007 0.121
C 0.936 1.384 -0.183
H 2.259 -1.069 -0.342
C -0.823 -1.634 1.132
H 1.628 4.652 0.175
C 0.799 2.797 0.347
H 2.343 3.462 -0.861
H -2.880 0.597 -1.509
N -0.340 -2.629 2.093
C -2.769 -0.423 -1.849
C -0.343 -0.567 -1.138
H 2.471 0.816 1.229
O -0.035 3.099 1.180

Structure: C=C[C@H]1C[C@@H](C(N)=O)CC[C@H]1CN

36
C15H13N5O3
N -3.542 -2.079 -0.042
C -0.928 2.518 -0.904
C 1.620 2.013 -1.616
O 1.837 2.388 2.311
O -1.958 0.873 1.195
H -3.625 -4.517 -1.100
N -0.242 -4.322 -1.143
H -1.961 2.718 -0.663
H -1.039 3.322 -2.890
C 1.217 1.651 -0.320
C -3.289 -0.902 0.459
H 2.991 2.006 -2.880
H 4.615 1.350 1.875
C -2.464 -2.837 -0.411
H 3.757 -0.157 2.207
O 2.895 1.724 -1.963
H -1.545 -5.791 -1.737
H -4.131 -0.288 0.757
H 2.877 0.509 0.040
C 3.736 0.920 2.356
N -0.059 -3.136 -0.632
N 0.846 2.584 -2.509
C 2.496 1.532 1.760
N 2.154 1.021 0.522
C -2.634 -4.110 -0.960
C -1.978 -0.362 0.647
H -0.822 2.325 2.006
C -0.891 -1.106 0.281
C -1.499 -4.802 -1.305
C -0.669 1.464 1.362
H 3.767 1.151 3.415
C -1.137 -2.389 -0.266
H -0.006 0.771 1.876
C -0.421 2.842 -2.144
H 0.132 -0.777 0.379
C -0.099 1.892 0.035

Structure: CC(=O)Nc1c(COc2cnc3ccnnc3c2)ccnc1O

31
C9H13F3N2O4
H -0.678 0.520 2.055
N -0.873 -1.337 -1.289
H -0.860 3.115 0.219
H -1.252 4.198 1.547
C 2.575 -1.430 -1.452
O 2.980 -3.441 -2.847
H -2.381 0.072 1.973
C -1.476 0.403 0.098
C -1.626 0.743 1.559
H -1.472 -2.124 -1.504
O 1.389 -0.884 -0.998
C -2.019 2.195 1.823
H -0.001 2.974 1.756
F 4.834 -2.227 -3.077
C -0.973 3.174 1.301
N 0.873 -2.706 -2.174
H 3.486 -0.949 -1.162
O -1.112 -0.978 0.062
H -3.005 1.727 3.700
C -2.235 2.397 3.317
F 4.684 -3.578 -1.420
H -2.961 2.385 1.305
C 0.448 -1.703 -1.477
C 4.321 -3.393 -2.687
H -2.537 3.421 3.533
H -1.313 2.197 3.867
O -2.686 0.625 -0.554
H -2.533 0.516 -1.496
H -0.671 0.961 -0.386
C 2.234 -2.521 -2.167
F 4.841 -4.351 -3.422

Structure: CC(C)C[C@H](O)ONc1nc(OC(F)(F)F)co1